# Calculated proton affinity by substituent (isolated molecules, 298.15 K, ±2 kJ/mol)

substituent: molecule; product; proton affinity (kJ/mol)
cyano: N#Cc1cnc(S)nc1; N#Cc1cnc(S)[nH+]c1; 840.1
methylsulfonyl: CS(=O)(=O)c1cnc(S)nc1; CS(=O)(=O)c1cnc(S)[nH+]c1; 862.2
fluoro: Fc1cnc(S)nc1; Fc1cnc(S)[nH+]c1; 865.7
chloro: Sc1ncc(Cl)cn1; Sc1ncc(Cl)c[nH+]1; 871.0
carboxy: O=C(O)c1cnc(S)nc1; O=C(O)c1cnc(S)[nH+]c1; 875.4
carbamoyl: NC(=O)c1cnc(S)nc1; NC(=O)c1cnc(S)[nH+]c1; 885.2
methoxycarbonyl: COC(=O)c1cnc(S)nc1; COC(=O)c1cnc(S)[nH+]c1; 886.6
mercapto: Sc1cnc(S)nc1; Sc1cnc(S)[nH+]c1; 888.2
methylthio: CSc1cnc(S)nc1; CSc1cnc(S)[nH+]c1; 904.3
hydroxymethyl: OCc1cnc(S)nc1; OCc1cnc(S)[nH+]c1; 912.4
cyclopropyl: Sc1ncc(C2CC2)cn1; Sc1ncc(C2CC2)c[nH+]1; 913.3
dimethylamino: CN(C)c1cnc(S)nc1; CN(C)c1cnc(S)[nH+]c1; 933.6